**Reaction enthalpies from bond strengths, computed (gas phase, 298.15 K, bond dissociation enthalpies in kcal/mol, ±0.5 kcal/mol)**

Cc1ccc([N+](=O)[O-])cc1 + chlorine (ClCl) -> hydrogen chloride (Cl) + Cc1ccc([N+](=O)[O-])cc1Cl
Broken: H-C in Cc1ccc([N+](=O)[O-])cc1 113.3, Cl-Cl in chlorine (ClCl) 57.8
Formed: H-Cl in hydrogen chloride (Cl) 103.0, C-Cl in Cc1ccc([N+](=O)[O-])cc1Cl 96.9
ΔH = 171.1 - 199.9 = -28.8 kcal/mol

CN(C)CCCCl + hydrogen bromide (Br) -> ClCCBr + trimethylamine (CN(C)C)
Broken: C-C in CN(C)CCCCl 81.5, Br-H in hydrogen bromide (Br) 87.2
Formed: C-Br in ClCCBr 70.1, C-H in trimethylamine (CN(C)C) 92.4
ΔH = 168.7 - 162.5 = 6.2 kcal/mol